# Calculated conformers (isolated molecules, atoms numbered as in the SMILES, hydrogens last, machine-learned potential, ±0.004 eV)

## COC(=O)c1ccccc1[C@@H](O)[C@H]1CN[C@H](/C=N\O)NC1

{"conformer": "1", "shape": "C1-O2-C3-O4 1°; O2-C3-C5-C6 30°; C9-C10-C11-O12 115°; C10-C11-O12-H30 61°; C10-C11-C13-C14 55°; C11 on C13 equatorial; C17 on C16 equatorial; hydrogen bond O12-H···O4 1.84 Å", "energy_above_the_lowest_ev": 0.000}
{"conformer": "2", "shape": "C1-O2-C3-O4 4°; O2-C3-C5-C6 -140°; C9-C10-C11-O12 109°; C10-C11-O12-H30 57°; C10-C11-C13-C14 53°; C11 on C13 equatorial; C17 on C16 equatorial", "energy_above_the_lowest_ev": 0.119}
{"conformer": "3", "shape": "C1-O2-C3-O4 0°; O2-C3-C5-C6 -25°; C9-C10-C11-O12 150°; C10-C11-O12-H30 62°; C10-C11-C13-C14 169°; C11 on C13 equatorial; C17 on C16 equatorial; hydrogen bond O12-H···O4 1.78 Å", "energy_above_the_lowest_ev": 0.135}
{"conformer": "4", "shape": "C1-O2-C3-O4 0°; O2-C3-C5-C6 -9°; C9-C10-C11-O12 -17°; C10-C11-O12-H30 -73°; C10-C11-C13-C14 169°; C11 on C13 equatorial; C17 on C16 equatorial; hydrogen bond O19-H···N15 1.80 Å", "energy_above_the_lowest_ev": 0.147}
{"conformer": "5", "shape": "C1-O2-C3-O4 0°; O2-C3-C5-C6 31°; C9-C10-C11-O12 129°; C10-C11-O12-H30 49°; C10-C11-C13-C14 168°; C11 on C13 equatorial; C17 on C16 equatorial; hydrogen bond O12-H···O4 1.75 Å; hydrogen bond N15-H···O19 2.27 Å; hydrogen bond N20-H···O19 2.26 Å", "energy_above_the_lowest_ev": 0.160}

## COC(=O)c1ccccc1[C@@H](O)c1cc2snnc2cc1N(C)C

{"conformer": "1", "shape": "C1-O2-C3-O4 -2°; O2-C3-C5-C6 -29°; C9-C10-C11-O12 -98°; C10-C11-O12-H33 -72°; C10-C11-C13-C14 -111°; hydrogen bond O12-H···O4 1.99 Å", "energy_above_the_lowest_ev": 0.000}
{"conformer": "2", "shape": "C1-O2-C3-O4 -2°; O2-C3-C5-C6 45°; C9-C10-C11-O12 106°; C10-C11-O12-H33 55°; C10-C11-C13-C14 -124°; hydrogen bond O12-H···O4 1.92 Å", "energy_above_the_lowest_ev": 0.037}
{"conformer": "3", "shape": "C1-O2-C3-O4 -2°; O2-C3-C5-C6 45°; C9-C10-C11-O12 104°; C10-C11-O12-H33 57°; C10-C11-C13-C14 -129°; hydrogen bond O12-H···O4 1.92 Å", "energy_above_the_lowest_ev": 0.038}
{"conformer": "4", "shape": "C1-O2-C3-O4 -4°; O2-C3-C5-C6 150°; C9-C10-C11-O12 -8°; C10-C11-O12-H33 -174°; C10-C11-C13-C14 -7°", "energy_above_the_lowest_ev": 0.071}
{"conformer": "5", "shape": "C1-O2-C3-O4 -8°; O2-C3-C5-C6 128°; C9-C10-C11-O12 137°; C10-C11-O12-H33 170°; C10-C11-C13-C14 12°", "energy_above_the_lowest_ev": 0.160}

## COC(=O)c1ccccc1CC(F)(F)F

{"conformer": "1", "shape": "C1-O2-C3-O4 0°; O2-C3-C5-C6 -31°; C9-C10-C11-C12 94°; C10-C11-C12-F13 -62°", "energy_above_the_lowest_ev": 0.000}
{"conformer": "2", "shape": "C1-O2-C3-O4 -4°; O2-C3-C5-C6 149°; C9-C10-C11-C12 99°; C10-C11-C12-F13 180°", "energy_above_the_lowest_ev": 0.044}
{"conformer": "3", "shape": "C1-O2-C3-O4 -1°; O2-C3-C5-C6 -18°; C9-C10-C11-C12 13°; C10-C11-C12-F13 55°", "energy_above_the_lowest_ev": 0.073}

## COC(=O)c1ccccc1C[C@@H]1CC[C@@H](N(C)C)N[C@@H]1S(C)(=O)=O

{"conformer": "1", "shape": "C1-O2-C3-O4 3°; O2-C3-C5-C6 -148°; C9-C10-C11-C12 -114°; C10-C11-C12-C13 -160°; C14-C15-N16-C17 -47°; C11 on C12 equatorial; N16 on C15 equatorial; S21 on C20 axial", "energy_above_the_lowest_ev": 0.000}
{"conformer": "2", "shape": "C1-O2-C3-O4 5°; O2-C3-C5-C6 -35°; C9-C10-C11-C12 49°; C10-C11-C12-C13 -171°; C14-C15-N16-C17 -164°; C11 on C12 equatorial; N16 on C15 equatorial; S21 on C20 axial", "energy_above_the_lowest_ev": 0.062}
{"conformer": "3", "shape": "C1-O2-C3-O4 0°; O2-C3-C5-C6 19°; C9-C10-C11-C12 98°; C10-C11-C12-C13 -74°; C14-C15-N16-C17 -77°; C11 on C12 equatorial; N16 on C15 equatorial; S21 on C20 axial", "energy_above_the_lowest_ev": 0.068}
{"conformer": "4", "shape": "C1-O2-C3-O4 5°; O2-C3-C5-C6 -150°; C9-C10-C11-C12 -21°; C10-C11-C12-C13 -66°; C14-C15-N16-C17 -48°; C11 on C12 equatorial; N16 on C15 equatorial; S21 on C20 axial", "energy_above_the_lowest_ev": 0.112}
{"conformer": "5", "shape": "C1-O2-C3-O4 1°; O2-C3-C5-C6 28°; C9-C10-C11-C12 -79°; C10-C11-C12-C13 -77°; C14-C15-N16-C17 -178°; C11 on C12 axial; N16 on C15 axial; S21 on C20 equatorial", "energy_above_the_lowest_ev": 0.113}

## COC(=O)c1ccccc1C[C@@H]1CC[C@H](N(C)C)N[C@@H]1S(C)(=O)=O

{"conformer": "1", "shape": "C1-O2-C3-O4 1°; O2-C3-C5-C6 22°; C9-C10-C11-C12 98°; C10-C11-C12-C13 -54°; C14-C15-N16-C17 73°; C11 on C12 axial; N16 on C15 equatorial; S21 on C20 equatorial", "energy_above_the_lowest_ev": 0.000}
{"conformer": "2", "shape": "C1-O2-C3-O4 1°; O2-C3-C5-C6 25°; C9-C10-C11-C12 97°; C10-C11-C12-C13 -57°; C14-C15-N16-C17 169°; C11 on C12 axial; N16 on C15 equatorial; S21 on C20 equatorial", "energy_above_the_lowest_ev": 0.001}
{"conformer": "3", "shape": "C1-O2-C3-O4 2°; O2-C3-C5-C6 -47°; C9-C10-C11-C12 102°; C10-C11-C12-C13 -72°; C14-C15-N16-C17 61°; C11 on C12 axial; N16 on C15 equatorial; S21 on C20 equatorial", "energy_above_the_lowest_ev": 0.064}
{"conformer": "4", "shape": "C1-O2-C3-O4 -3°; O2-C3-C5-C6 144°; C9-C10-C11-C12 114°; C10-C11-C12-C13 -49°; C14-C15-N16-C17 -53°; C11 on C12 axial; N16 on C15 equatorial; S21 on C20 equatorial", "energy_above_the_lowest_ev": 0.071}
{"conformer": "5", "shape": "C1-O2-C3-O4 0°; O2-C3-C5-C6 21°; C9-C10-C11-C12 97°; C10-C11-C12-C13 -73°; C14-C15-N16-C17 173°", "energy_above_the_lowest_ev": 0.122}

## COC(=O)c1ccccc1C[C@@H]1CC[C@H](N(C)C)N[C@H]1S(C)(=O)=O

{"conformer": "1", "shape": "C1-O2-C3-O4 2°; O2-C3-C5-C6 -45°; C9-C10-C11-C12 79°; C10-C11-C12-C13 -179°; C14-C15-N16-C17 81°; C11 on C12 axial; N16 on C15 equatorial; S21 on C20 axial", "energy_above_the_lowest_ev": 0.000}
{"conformer": "2", "shape": "C1-O2-C3-O4 3°; O2-C3-C5-C6 -43°; C9-C10-C11-C12 112°; C10-C11-C12-C13 -59°; C14-C15-N16-C17 -52°", "energy_above_the_lowest_ev": 0.082}
{"conformer": "3", "shape": "C1-O2-C3-O4 0°; O2-C3-C5-C6 -22°; C9-C10-C11-C12 107°; C10-C11-C12-C13 -56°; C14-C15-N16-C17 -61°", "energy_above_the_lowest_ev": 0.088}
{"conformer": "4", "shape": "C1-O2-C3-O4 0°; O2-C3-C5-C6 -26°; C9-C10-C11-C12 90°; C10-C11-C12-C13 75°; C14-C15-N16-C17 -67°; C11 on C12 axial; N16 on C15 equatorial; S21 on C20 axial", "energy_above_the_lowest_ev": 0.188}
{"conformer": "5", "shape": "C1-O2-C3-O4 2°; O2-C3-C5-C6 -30°; C9-C10-C11-C12 112°; C10-C11-C12-C13 -89°; C14-C15-N16-C17 173°; C11 on C12 axial; N16 on C15 equatorial; S21 on C20 axial", "energy_above_the_lowest_ev": 0.202}